Reaction energies (computed, isolated molecules, 298.15 K, machine-learned potential, ±3 kJ/mol)

reaction: ΔH (kJ/mol); Gibbs energy of reaction (kJ/mol); log10 K
- COCN(C=O)CC(F)F + water (O) = COCNCC(F)F + formic acid (O=CO): 26; 19; -3.3
- COCN(C=O)CC(F)F + methane (C) = CCN(C=O)COC + FCF: 30; 22; -3.9
- COCN(C=O)CC(F)F + hydrogen peroxide (OO) = COCN(CC(F)F)C(=O)O + water (O): -346; -341; 59.7
- COCN(C=O)CC(F)F + chlorine (ClCl) = COC(Cl)N(C=O)CC(F)F + hydrogen chloride (Cl): -132; -130; 22.8
- COCN(C=O)CC(F)F + methane (C) = CC(F)F + COCN(C)C=O: 6; -6; 1.1
- COCN(C=O)CC(F)F + chlorine (ClCl) = COCN(C=O)CC(F)(F)Cl + hydrogen chloride (Cl): -114; -109; 19.2